**Tautomeric equilibria, computed (gas phase, 298.15 K, machine-learned potential, ±0.02 eV)**

| tautomer A | tautomer B | ΔH (A to B) (eV) | ΔG (A to B) (eV) | B at equilibrium (%) |
| --- | --- | --- | --- | --- |
| CC(C)(C)C1CC(Cl)=C(O)O1 | CC(C)(C)C1CC(Cl)C(=O)O1 | -0.988 | -0.974 | >99 |